A relaxed molecule, computed positions (Å). Atoms in no particular order

atom	x (Å)	y (Å)	z (Å)
H1	0.326	-2.299	-0.637
H2	1.526	-0.222	-0.901
P3	-0.472	-2.214	1.627
H4	-2.004	3.514	-2.368
H5	0.104	-2.502	3.963
H6	0.960	-1.124	3.252
O7	-1.193	0.736	0.794
C8	0.700	-1.798	0.261
H9	-1.122	-4.255	0.481
H10	-1.078	-0.309	-1.006
C11	0.662	1.633	-2.952
H12	-1.095	-4.476	2.231
H13	-1.505	-0.086	1.201
H14	-2.546	1.837	-2.443
H15	0.428	-4.473	1.322
C16	-0.566	-4.029	1.390
C17	0.639	-2.149	3.082
C18	0.847	-0.306	-0.047
H19	-2.612	2.716	-0.914
Si20	-0.303	2.000	-1.393
C21	-0.477	0.387	-0.406
O22	1.459	0.379	1.034
H23	0.028	3.463	0.563
H24	0.735	0.816	1.501
H25	0.672	2.508	-3.604
C26	0.570	3.286	-0.367
C27	-2.028	2.570	-1.821
H28	1.685	-2.219	0.487
H29	0.219	0.809	-3.513
H30	1.581	2.967	-0.113
H31	1.699	1.375	-2.733
H32	1.524	-2.770	2.929
H33	0.633	4.234	-0.904

Bonds of each atom but hydrogen, with their lengths:
P3: C8 1.847, C16 1.833, C17 1.832
O7: H13 0.969, C21 1.440
C8: H1 1.094, P3 1.847, C18 1.531, H28 1.095
C11: Si20 1.870, H25 1.091, H29 1.091, H31 1.091
C16: P3 1.833, H9 1.089, H12 1.089, H15 1.091
C17: P3 1.832, H5 1.089, H6 1.087, H32 1.092
C18: H2 1.094, C8 1.531, C21 1.537, O22 1.419
Si20: C11 1.870, C21 1.899, C26 1.862, C27 1.866
C21: O7 1.440, H10 1.098, C18 1.537, Si20 1.899
O22: C18 1.419, H24 0.966
C26: Si20 1.862, H23 1.091, H30 1.090, H33 1.091
C27: H4 1.091, H14 1.092, H19 1.089, Si20 1.866

SMILES: CP(C)C[C@H](O)[C@@H](O)[Si](C)(C)C

Atoms in the order of the SMILES: C16, P3, C17, C8, C18, O22, C21, O7, Si20, C27, C11, C26